**Conformers of NS(=O)(=O)[C@@H]1C[C@@H]2CCC[C@@H]2C[C@H]1OC(=O)c1ncon1 (computed, isolated molecules, atoms numbered as in the SMILES, hydrogens last, from a machine-learned potential, ±0.004 eV)**

conformer,shape,relative energy (eV)
1,H22-N1-S2-O3 158°; N1-S2-C5-C6 -156°; C12-C13-O14-C15 -86°; C13-O14-C15-O16 11°; O14-C15-C17-N18 -160°; S2 on C5 equatorial; C8 on C7 equatorial; C10 on C11 axial; O14 on C13 equatorial; hydrogen bond N1-H···N21 2.22 Å,0.000
2,H22-N1-S2-O3 109°; N1-S2-C5-C6 68°; C12-C13-O14-C15 -139°; C13-O14-C15-O16 6°; O14-C15-C17-N18 176°; S2 on C5 equatorial; C8 on C7 equatorial; C10 on C11 axial; O14 on C13 equatorial; hydrogen bond N1-H···O16 2.13 Å,0.014
3,H22-N1-S2-O3 -23°; N1-S2-C5-C6 68°; C12-C13-O14-C15 -139°; C13-O14-C15-O16 6°; O14-C15-C17-N18 -1°; S2 on C5 equatorial; C8 on C7 equatorial; C10 on C11 axial; O14 on C13 equatorial; hydrogen bond N1-H···O16 2.13 Å,0.027
4,H22-N1-S2-O3 13°; N1-S2-C5-C6 -175°; C12-C13-O14-C15 -123°; C13-O14-C15-O16 0°; O14-C15-C17-N18 174°,0.141
5,H22-N1-S2-O3 -136°; N1-S2-C5-C6 180°; C12-C13-O14-C15 -91°; C13-O14-C15-O16 1°; O14-C15-C17-N18 -177°,0.160